# Conformers, calculated (isolated molecules, atoms numbered as in the SMILES, hydrogens last, ±0.1 kcal/mol)

## COC(=O)[C@]1(NC(=O)c2conn2)SCC[C@@H]2CC[C@]21C(C)=O

conformer	shape	relative energy (kcal/mol)
1	C1-O2-C3-O4 0°; O2-C3-C5-N6 25°; C3-C5-N6-C7 56°; C5-N6-C7-O8 3°; N6-C7-C9-C10 -180°	0.00
2	C1-O2-C3-O4 6°; O2-C3-C5-N6 125°; C3-C5-N6-C7 -45°; C5-N6-C7-O8 0°; N6-C7-C9-C10 -180°; C3 on C5 equatorial; N6 on C5 axial; C18 on C17 equatorial; C19 on C20 equatorial; C21 on C20 axial	1.42
3	C1-O2-C3-O4 -6°; O2-C3-C5-N6 -52°; C3-C5-N6-C7 -41°; C5-N6-C7-O8 3°; N6-C7-C9-C10 179°; C3 on C5 equatorial; N6 on C5 axial; C18 on C17 equatorial; C19 on C20 equatorial; C21 on C20 axial	1.75
4	C1-O2-C3-O4 -1°; O2-C3-C5-N6 -137°; C3-C5-N6-C7 44°; C5-N6-C7-O8 12°; N6-C7-C9-C10 180°; C3 on C5 equatorial; N6 on C5 axial; C18 on C17 equatorial; C19 on C20 equatorial; C21 on C20 axial	2.97
5	C1-O2-C3-O4 -4°; O2-C3-C5-N6 137°; C3-C5-N6-C7 -48°; C5-N6-C7-O8 -7°; N6-C7-C9-C10 -179°; C3 on C5 equatorial; N6 on C5 axial; C18 on C17 equatorial; C19 on C20 equatorial; C21 on C20 axial	3.40

## COC(=O)[C@]1(NC(=O)c2conn2)SCC[C@@H]2CC[C@@]21C(C)=O

conformer	shape	relative energy (kcal/mol)
1	C1-O2-C3-O4 5°; O2-C3-C5-N6 17°; C3-C5-N6-C7 132°; C5-N6-C7-O8 2°; N6-C7-C9-C10 180°	0.00
2	C1-O2-C3-O4 1°; O2-C3-C5-N6 33°; C3-C5-N6-C7 48°; C5-N6-C7-O8 7°; N6-C7-C9-C10 -179°	0.54
3	C1-O2-C3-O4 1°; O2-C3-C5-N6 -172°; C3-C5-N6-C7 178°; C5-N6-C7-O8 -2°; N6-C7-C9-C10 178°; C3 on C5 equatorial; N6 on C5 axial; C18 on C17 axial; C19 on C20 axial; C21 on C20 equatorial; hydrogen bond N6-H···O4 2.02 Å	0.58
4	C1-O2-C3-O4 -6°; O2-C3-C5-N6 -30°; C3-C5-N6-C7 -52°; C5-N6-C7-O8 -2°; N6-C7-C9-C10 -179°; hydrogen bond N6-H···O23 2.15 Å	0.61
5	C1-O2-C3-O4 7°; O2-C3-C5-N6 133°; C3-C5-N6-C7 -41°; C5-N6-C7-O8 -12°; N6-C7-C9-C10 -25°; hydrogen bond N6-H···O23 1.93 Å	2.12

## COC(=O)[C@]1(NC(C)=O)C[C@H](OC2CCCC2)c2ccccc21

conformer	shape	relative energy (kcal/mol)
1	C1-O2-C3-O4 -2°; O2-C3-C5-N6 174°; C3-C5-N6-C7 -178°; C5-N6-C7-C8 -178°; C10-C11-O12-C13 82°	0.00
2	C1-O2-C3-O4 -5°; O2-C3-C5-N6 -37°; C3-C5-N6-C7 -51°; C5-N6-C7-C8 175°; C10-C11-O12-C13 63°	1.20
3	C1-O2-C3-O4 2°; O2-C3-C5-N6 148°; C3-C5-N6-C7 -54°; C5-N6-C7-C8 170°; C10-C11-O12-C13 81°	1.45
4	C1-O2-C3-O4 -4°; O2-C3-C5-N6 -38°; C3-C5-N6-C7 -49°; C5-N6-C7-C8 171°; C10-C11-O12-C13 66°	1.71
5	C1-O2-C3-O4 -4°; O2-C3-C5-N6 -37°; C3-C5-N6-C7 -50°; C5-N6-C7-C8 172°; C10-C11-O12-C13 84°	1.84

## COC(=O)[C@]1(NC(C)=O)C[C@@H](OC2CCCC2)c2ccccc21

conformer	shape	relative energy (kcal/mol)
1	C1-O2-C3-O4 -2°; O2-C3-C5-N6 172°; C3-C5-N6-C7 176°; C5-N6-C7-C8 -176°; C10-C11-O12-C13 -84°	0.00
2	C1-O2-C3-O4 -2°; O2-C3-C5-N6 172°; C3-C5-N6-C7 175°; C5-N6-C7-C8 -176°; C10-C11-O12-C13 -141°	0.01
3	C1-O2-C3-O4 -2°; O2-C3-C5-N6 172°; C3-C5-N6-C7 177°; C5-N6-C7-C8 -178°; C10-C11-O12-C13 -67°	0.01
4	C1-O2-C3-O4 -2°; O2-C3-C5-N6 170°; C3-C5-N6-C7 176°; C5-N6-C7-C8 -177°; C10-C11-O12-C13 -69°	0.08
5	C1-O2-C3-O4 -6°; O2-C3-C5-N6 -38°; C3-C5-N6-C7 -55°; C5-N6-C7-C8 -175°; C10-C11-O12-C13 -92°	0.59